## Bond dissociation enthalpies, calculated (isolated molecules, 298.15 K, ±2 kJ/mol)

### OCc1csc(F)n1

bond  radicals formed         bond dissociation enthalpy (kJ/mol)
C-O   [OH] + [CH2]c1csc(F)n1  341
C-C   [CH2]O + Fc1n[c]cs1     433
C-F   OCc1cs[c]n1 + [F]       516
O-H   [O]Cc1csc(F)n1 + [H]    441
C-H   O[CH]c1csc(F)n1 + [H]   340
C-H   OCc1[c]sc(F)n1 + [H]    498

### N=C(Cc1ccc([N+](=O)[O-])cc1)B(O)O

bond  radicals formed                             bond dissociation enthalpy (kJ/mol)
C-C   N=[C]B(O)O + [CH2]c1ccc([N+](=O)[O-])cc1    303
C-C   [CH2]C(=N)B(O)O + O=[N+]([O-])c1cc[c]cc1    387
C-B   N=[C]Cc1ccc([N+](=O)[O-])cc1 + O[B]O        426
B-O   N=C([B]O)Cc1ccc([N+](=O)[O-])cc1 + [OH]     642
N-H   [N]=C(Cc1ccc([N+](=O)[O-])cc1)B(O)O + [H]   369
C-H   N=C([CH]c1ccc([N+](=O)[O-])cc1)B(O)O + [H]  358
C-H   N=C(Cc1[c]cc([N+](=O)[O-])cc1)B(O)O + [H]   474
C-H   N=C(Cc1c[c]c([N+](=O)[O-])cc1)B(O)O + [H]   483
O-H   N=C(Cc1ccc([N+](=O)[O-])cc1)B([O])O + [H]   468
C-N   N=C(Cc1cc[c]cc1)B(O)O + O=[N+][O-]          304

### FC(F)(F)c1cnccc1-c1ccccc1

bond  radicals formed                    bond dissociation enthalpy (kJ/mol)
C-F   [F] + F[C](F)c1cnccc1-c1ccccc1     498
C-C   F[C](F)F + [c]1cnccc1-c1ccccc1     445
C-C   FC(F)(F)c1[c]ccnc1 + [c]1ccccc1    485
C-H   FC(F)(F)c1[c]nccc1-c1ccccc1 + [H]  452
C-H   FC(F)(F)c1cn[c]cc1-c1ccccc1 + [H]  451
C-H   FC(F)(F)c1cnc[c]c1-c1ccccc1 + [H]  478
C-H   FC(F)(F)c1cnccc1-c1[c]cccc1 + [H]  472
C-H   FC(F)(F)c1cnccc1-c1c[c]ccc1 + [H]  472
C-H   FC(F)(F)c1cnccc1-c1cc[c]cc1 + [H]  473

### CC(C)N1CCC(S(C)(=O)=O)C1

bond  radicals formed                     bond dissociation enthalpy (kJ/mol)
C-C   [CH3] + C[CH]N1CCC(S(C)(=O)=O)C1    348
C-N   C[CH]C + CS(=O)(=O)C1CC[N]C1        332
C-S   CC(C)N1C[CH]CC1 + C[S](=O)=O        299
C-S   CC(C)N1CCC([S](=O)=O)C1 + [CH3]     300
C-H   [CH2]C(C)N1CCC(S(C)(=O)=O)C1 + [H]  427
C-H   C[C](C)N1CCC(S(C)(=O)=O)C1 + [H]    387
C-H   CC(C)N1[CH]CC(S(C)(=O)=O)C1 + [H]   383
C-H   CC(C)N1C[CH]C(S(C)(=O)=O)C1 + [H]   404
C-H   CC(C)N1CC[C](S(C)(=O)=O)C1 + [H]    409
C-H   [CH2]S(=O)(=O)C1CCN(C(C)C)C1 + [H]  437
C-H   CC(C)N1[CH]C(S(C)(=O)=O)CC1 + [H]   371

### N#CCCCCCC(=O)O

bond  radicals formed            bond dissociation enthalpy (kJ/mol)
C-C   [C]#N + [CH2]CCCCC(=O)O    509
C-C   [CH2]C#N + [CH2]CCCC(=O)O  351
C-C   [CH2]CC#N + [CH2]CCC(=O)O  382
C-C   [CH2]CCC#N + [CH2]CC(=O)O  377
C-C   [CH2]CCCC#N + [CH2]C(=O)O  361
C-C   [CH2]CCCCC#N + O=[C]O      392
C-O   N#CCCCCC[C]=O + [OH]       460
C-H   N#C[CH]CCCCC(=O)O + [H]    391
C-H   N#CC[CH]CCCC(=O)O + [H]    420
C-H   N#CCC[CH]CCC(=O)O + [H]    416
C-H   N#CCCC[CH]CC(=O)O + [H]    418
C-H   N#CCCCC[CH]C(=O)O + [H]    395
O-H   N#CCCCCCC([O])=O + [H]     460

### CC(C#N)C(F)F

bond  radicals formed         bond dissociation enthalpy (kJ/mol)
C-C   [CH3] + N#C[CH]C(F)F    357
C-C   C[CH]C(F)F + [C]#N      490
C-C   C[CH]C#N + F[CH]F       351
C-F   CC(C#N)[CH]F + [F]      505
C-H   [CH2]C(C#N)C(F)F + [H]  432
C-H   C[C](C#N)C(F)F + [H]    385
C-H   CC(C#N)[C](F)F + [H]    429